Calculated conformers (isolated molecules, atoms numbered as in the SMILES, hydrogens last, ±0.004 eV)

**CO[C@H]1CCCC[C@@H]1C1CC1**

conformer	shape	energy above the lowest (eV)
1	C1-O2-C3-C4 81°; C7-C8-C9-C10 150°; O2 on C3 equatorial; C9 on C8 equatorial	0.000
2	C1-O2-C3-C4 81°; C7-C8-C9-C10 25°; O2 on C3 equatorial; C9 on C8 equatorial	0.035
3	C1-O2-C3-C4 -55°; C7-C8-C9-C10 147°; O2 on C3 equatorial; C9 on C8 equatorial	0.078
4	C1-O2-C3-C4 -61°; C7-C8-C9-C10 27°; O2 on C3 equatorial; C9 on C8 equatorial	0.120

**CO[C@H]1CCCC[C@H]1Cl**

conformer	shape	energy above the lowest (eV)
1	C1-O2-C3-C4 176°; O2 on C3 equatorial; Cl9 on C8 axial	0.000
2	C1-O2-C3-C4 88°; O2 on C3 axial; Cl9 on C8 equatorial	0.015
3	C1-O2-C3-C4 69°; O2 on C3 equatorial; Cl9 on C8 axial	0.039
4	C1-O2-C3-C4 -32°; O2 on C3 equatorial; Cl9 on C8 axial	0.127
5	C1-O2-C3-C4 86°	0.259

**CO[C@H]1CCCC[C@@H]1Cl**

conformer	shape	energy above the lowest (eV)
1	C1-O2-C3-C4 71°; O2 on C3 axial; Cl9 on C8 axial	0.000
2	C1-O2-C3-C4 87°; O2 on C3 equatorial; Cl9 on C8 equatorial	0.022
3	C1-O2-C3-C4 -73°; O2 on C3 equatorial; Cl9 on C8 equatorial	0.089
4	C1-O2-C3-C4 168°	0.247
5	C1-O2-C3-C4 -28°; O2 on C3 axial; Cl9 on C8 axial	0.259

**CO[C@H]1CCCC[C@H]1N(C)C**

conformer	shape	energy above the lowest (eV)
1	C1-O2-C3-C4 74°; C7-C8-N9-C10 -81°; O2 on C3 axial; N9 on C8 equatorial	0.000
2	C1-O2-C3-C4 81°; C7-C8-N9-C10 63°; O2 on C3 axial; N9 on C8 equatorial	0.006
3	C1-O2-C3-C4 148°; C7-C8-N9-C10 -47°; O2 on C3 axial; N9 on C8 equatorial	0.018
4	C1-O2-C3-C4 166°; C7-C8-N9-C10 -174°; O2 on C3 equatorial; N9 on C8 axial	0.037
5	C1-O2-C3-C4 77°; C7-C8-N9-C10 -175°; O2 on C3 equatorial; N9 on C8 axial	0.052

**CO[C@H]1CCCC[C@@H]1N(C)C**

conformer	shape	energy above the lowest (eV)
1	C1-O2-C3-C4 77°; C7-C8-N9-C10 -81°; O2 on C3 equatorial; N9 on C8 equatorial	0.000
2	C1-O2-C3-C4 69°; C7-C8-N9-C10 52°; O2 on C3 axial; N9 on C8 axial	0.019
3	C1-O2-C3-C4 146°; C7-C8-N9-C10 -51°; O2 on C3 equatorial; N9 on C8 equatorial	0.028
4	C1-O2-C3-C4 158°; C7-C8-N9-C10 56°; O2 on C3 axial; N9 on C8 axial	0.037
5	C1-O2-C3-C4 83°; C7-C8-N9-C10 -154°; O2 on C3 equatorial; N9 on C8 equatorial	0.118

**CO[C@H]1CCCC[C@H]1NC(C)=O**

conformer	shape	energy above the lowest (eV)
1	C1-O2-C3-C4 71°; C7-C8-N9-C10 -86°; C8-N9-C10-C11 176°; O2 on C3 axial; N9 on C8 equatorial	0.000
2	C1-O2-C3-C4 75°; C7-C8-N9-C10 -146°; C8-N9-C10-C11 -172°; O2 on C3 axial; N9 on C8 equatorial	0.023
3	C1-O2-C3-C4 171°; C7-C8-N9-C10 -77°; C8-N9-C10-C11 -169°; O2 on C3 equatorial; N9 on C8 axial	0.046
4	C1-O2-C3-C4 76°; C7-C8-N9-C10 -74°; C8-N9-C10-C11 -168°; O2 on C3 equatorial; N9 on C8 axial	0.095